## Electron affinities of radicals (calculated, isolated molecules, 298.15 K, machine-learned potential, ±2 kJ/mol)

radical	anion	electron affinity (kJ/mol)
C=CCC(=S)Cc1ccc([NH])cc1	C=CCC(=S)Cc1ccc([NH-])cc1	187
[C]#CCCC=S	[C-]#CCCC=S	314